# Geometry and vibrations (computed, gas phase, Å, at the energy minimum)

## CSC[C@@H](C(=O)O)[S@@](C)=O, C5H10O3S2

20
C5H10O3S2
O -0.5218 1.0198 2.3836
H -1.6426 2.2375 -0.7707
S 2.5935 -0.1951 -0.1112
H -1.4311 -0.3815 2.0791
C -1.7705 2.0657 0.2968
C 1.0466 -0.9166 0.4635
C -0.1999 -0.1327 0.0397
H 2.4928 -1.7879 -1.9151
H 0.9686 -1.9381 0.0904
H 3.4235 -0.3330 -2.3128
S -0.2323 1.4319 0.9686
C -1.4488 -0.9820 0.2677
H -2.5801 1.3645 0.4886
H 1.1015 -0.9620 1.5514
O -1.9510 -1.5936 -0.6361
C 2.5187 -0.7033 -1.8377
O -1.9037 -1.0441 1.5163
H -0.1611 0.1194 -1.0192
H -1.9607 3.0071 0.8053
H 1.6582 -0.2758 -2.3481

Frequencies (harmonic, cm-1): 36, 55, 88, 103, 139, 158, 169, 202, 241, 281, 306, 333, 359, 402, 490, 660, 675, 701, 720, 738, 811, 876, 899, 920, 957, 976, 979, 999, 1050, 1066, 1165, 1221, 1279, 1288, 1328, 1346, 1364, 1453, 1462, 1477, 1478, 1487, 1490, 1821, 3045, 3047, 3055, 3100, 3115, 3132, 3150, 3153, 3161, 3270
Zero-point energy: 4.171 eV
Entropy at 298.15 K (vibrations below 60 cm^-1 counted as 60): 460.2 J/(mol K)
Rotational constants (GHz): 1.314, 0.711, 0.579

## C[S@@](=O)[C@@H](Cl)Cc1cccs1, C7H9ClOS2

20
C7H9ClOS2
H 1.5145 2.7423 -2.5125
C -1.0721 0.3604 0.9522
C -0.9807 1.1061 -0.3741
H -1.3599 2.1216 -0.2664
S -1.3473 -2.4125 0.5337
C 0.0087 -3.4265 0.7739
S 0.7720 1.2205 -0.8933
C 0.5298 2.5180 -2.1107
C 0.8407 -1.3212 1.2623
H 0.1235 3.3931 -1.6069
H -0.0761 -4.4888 0.6212
H -0.1291 2.1656 -2.9005
H -2.1230 0.3192 1.2393
H -0.5505 0.9779 1.6846
O 1.4595 1.8555 0.2581
H 2.0682 -3.1615 1.3583
Cl -1.8984 0.3203 -1.6757
C -0.4555 -1.0036 0.9535
C 1.1085 -2.7124 1.1559
H 1.5671 -0.5742 1.5472

Frequencies (harmonic, cm-1): 30, 69, 74, 96, 164, 201, 210, 236, 264, 314, 352, 363, 462, 518, 568, 620, 660, 700, 712, 723, 759, 785, 862, 872, 924, 937, 954, 981, 1014, 1065, 1097, 1104, 1155, 1199, 1243, 1253, 1304, 1331, 1367, 1400, 1458, 1467, 1472, 1477, 1574, 3048, 3056, 3091, 3108, 3155, 3165, 3209, 3225, 3255
Zero-point energy: 4.011 eV
Entropy at 298.15 K (vibrations below 60 cm^-1 counted as 60): 454.8 J/(mol K)
Rotational constants (GHz): 1.220, 0.544, 0.430

## CC(=O)NCC(=O)c1ccsn1, C7H8N2O2S

20
C7H8N2O2S
H -0.9511 -3.2936 -3.1863
S 1.7265 3.6666 1.4945
H -0.7528 -1.7739 -0.2041
O 0.0077 -0.7650 1.5878
H -2.5636 -2.6747 -2.8614
C 0.2369 0.1836 0.8645
C 0.8375 1.4226 1.4198
C -0.0693 0.1614 -0.6105
C -0.9879 -1.4027 -2.2272
C 1.1800 1.5898 2.7852
C 1.7047 2.8372 2.9791
N -0.6437 -1.1082 -0.9497
H 2.0628 3.2810 3.8931
N 1.0756 2.4506 0.6192
H -1.6080 -3.3733 -1.5391
H 0.8481 0.3552 -1.1708
C -1.5628 -2.7794 -2.4490
H -0.7387 0.9900 -0.8509
H 1.0387 0.8343 3.5399
O -0.8405 -0.6014 -3.1343

Frequencies (harmonic, cm-1): 25, 42, 50, 69, 76, 166, 182, 192, 251, 331, 431, 471, 490, 497, 522, 634, 640, 664, 679, 749, 772, 844, 862, 920, 926, 991, 997, 1011, 1046, 1061, 1078, 1184, 1233, 1249, 1281, 1361, 1394, 1410, 1462, 1478, 1482, 1496, 1523, 1551, 1737, 1753, 3049, 3059, 3077, 3146, 3147, 3242, 3258, 3632
Zero-point energy: 4.022 eV
Entropy at 298.15 K (vibrations below 60 cm^-1 counted as 60): 466.5 J/(mol K)
Rotational constants (GHz): 2.410, 0.342, 0.300

## CCOc1ccc(C[C@@](F)(/C=N/O)c2nnsn2)cc1, C12H13FN4O2S

33
C12H13FN4O2S
C 0.0260 1.6082 -1.5960
C -1.1637 3.6020 -4.3948
C 0.0666 0.2737 -1.9911
O -0.3629 2.6358 -2.3963
C 0.0831 -2.1446 1.8124
H -1.6152 1.6173 -3.6803
C 0.4085 1.9564 -0.2997
H -0.3205 4.2889 -4.4200
N -1.3680 0.5205 3.7535
H 1.8621 -0.9952 2.0062
C -0.7724 2.3128 -3.7176
C 0.8221 0.9771 0.5873
N -0.4309 -0.2847 3.3686
C 0.8671 -0.3686 0.2101
H 1.8952 -2.1934 0.7200
H -0.3206 -3.8517 3.1888
H -0.2211 -0.0229 -2.9875
H 1.1167 1.2593 1.5900
S -2.7506 0.1680 2.9175
H 0.0501 1.8257 -4.2481
F -0.5953 -2.8333 0.8189
H 0.5073 -1.7332 -1.3995
C 1.2813 -1.4279 1.1940
H -1.4816 3.4030 -5.4169
C -0.8839 -1.1492 2.4081
N 1.6419 -3.2172 3.2948
C 0.4857 -0.6986 -1.0849
H 0.3779 2.9972 -0.0112
C 0.4539 -3.1691 2.8484
O 1.7726 -4.2292 4.2416
H -1.9833 4.0785 -3.8612
N -2.1423 -1.0480 2.0429
H 2.6938 -4.1576 4.5020

Frequencies (harmonic, cm-1): 17, 27, 37, 49, 62, 72, 110, 122, 127, 147, 173, 192, 220, 255, 273, 314, 335, 348, 369, 383, 393, 424, 425, 445, 514, 533, 548, 566, 613, 638, 646, 710, 737, 767, 805, 817, 821, 843, 848, 869, 872, 890, 942, 946, 953, 970, 981, 997, 1033, 1065, 1093, 1132, 1135, 1151, 1189, 1195, 1200, 1212, 1238, 1242, 1285, 1287, 1311, 1329, 1336, 1358, 1364, 1404, 1434, 1443, 1457, 1469, 1494, 1509, 1510, 1530, 1556, 1628, 1665, 1702, 3013, 3053, 3056, 3073, 3132, 3133, 3134, 3140, 3177, 3186, 3204, 3220, 3838
Zero-point energy: 6.724 eV
Entropy at 298.15 K (vibrations below 60 cm^-1 counted as 60): 595.2 J/(mol K)
Rotational constants (GHz): 0.542, 0.169, 0.145

## C[C@@H](NO)[C@@]1(C)NCC[C@@H](/N=N/c2ccoc2)[C@H]1N, C12H21N5O2

40
C12H21N5O2
N -0.4360 2.7197 -1.2496
H -1.6857 5.2452 -1.7686
H -2.1144 -2.2524 1.7961
C -0.1642 -2.5543 1.3458
C -0.1743 -0.3433 2.5715
H 2.2390 0.7506 2.0467
H -0.0023 -0.6340 -1.9587
C 0.3129 -1.0815 1.3258
C 1.9940 0.8775 -0.0958
H -2.3992 -4.0689 0.1087
O -1.6764 4.8606 -3.8080
C -0.2022 -0.3714 0.0456
H -1.2783 -0.1941 0.1556
N 1.7803 -1.1544 1.3337
H -0.2926 1.9055 -4.1471
H 0.0926 0.7102 2.5561
H -0.0475 -4.3465 2.5250
C -1.4110 4.5333 -2.5242
O -1.9712 -3.9959 0.9635
C 2.4362 0.1393 1.1644
N 0.0597 1.5815 -1.3856
H 0.3509 -3.0569 0.5252
C 0.1566 -3.2853 2.6418
H -1.2614 -0.3935 2.6522
H 2.4372 1.8744 -0.1382
H 0.2650 -0.7835 3.4634
H 0.1467 1.6624 0.6910
C 0.4754 0.9968 -0.1091
C -0.7133 2.8359 -3.8149
H 2.0395 -1.7282 0.5370
H 1.2036 -3.1469 2.9017
H -0.5882 -1.9365 -1.1757
H -1.3850 3.9333 -5.6351
C -0.8240 3.3083 -2.4627
N -1.5906 -2.6046 0.9993
H 3.5116 -0.0346 1.1398
H 2.3189 0.3260 -0.9791
C -1.2438 3.8173 -4.5770
H -0.4584 -2.9145 3.4631
N 0.1001 -1.1965 -1.1235

Frequencies (harmonic, cm-1): 21, 45, 53, 84, 93, 107, 136, 141, 161, 187, 210, 244, 256, 281, 290, 306, 321, 335, 345, 354, 370, 380, 400, 427, 462, 501, 504, 561, 568, 611, 649, 658, 670, 750, 774, 778, 822, 832, 861, 879, 879, 887, 900, 920, 934, 951, 961, 982, 994, 1013, 1030, 1038, 1047, 1073, 1100, 1108, 1124, 1126, 1138, 1175, 1195, 1200, 1216, 1231, 1244, 1258, 1271, 1297, 1310, 1330, 1341, 1344, 1360, 1379, 1382, 1398, 1399, 1403, 1408, 1414, 1429, 1486, 1486, 1494, 1500, 1508, 1516, 1523, 1533, 1550, 1558, 1621, 1652, 2996, 3041, 3042, 3046, 3050, 3057, 3060, 3088, 3101, 3121, 3124, 3146, 3147, 3278, 3291, 3298, 3458, 3484, 3500, 3582, 3840
Zero-point energy: 9.348 eV
Entropy at 298.15 K (vibrations below 60 cm^-1 counted as 60): 579.5 J/(mol K)
Rotational constants (GHz): 0.784, 0.165, 0.150

## CC(C)c1ccc(N(C)C)cn1, C10H16N2

28
C10H16N2
C -0.1530 1.2036 -0.9207
H -1.0637 -1.9338 -3.3189
H -0.9142 -0.0139 -2.5002
C 0.7721 2.5226 1.0418
H 0.2272 3.6714 2.7947
C 2.2643 2.5261 1.3642
H 2.8630 2.4136 0.4606
C -1.4825 -2.4717 -2.4707
C 0.3799 1.2334 0.3632
C -0.7003 -3.5543 -0.4237
H 2.4971 1.6974 2.0315
H -1.1189 2.7717 2.0830
H 0.2373 -3.7298 0.0991
H 2.5495 3.4578 1.8533
H -2.4604 -2.0347 -2.2323
H -0.3038 2.1268 -1.4639
C 0.2306 -1.0575 0.5008
H 0.5617 3.3365 0.3432
C -0.0532 2.7370 2.3082
N -0.5693 -2.4442 -1.3466
N 0.5600 0.1048 1.0575
H -1.6276 -3.5040 -2.7768
C -0.4975 -0.0058 -1.5050
H 0.1213 1.9165 3.0030
C -0.2932 -1.1954 -0.7967
H 0.3952 -1.9273 1.1204
H -0.9329 -4.4510 -0.9914
H -1.4886 -3.3954 0.3224

Frequencies (harmonic, cm-1): 35, 63, 70, 153, 164, 186, 210, 230, 262, 263, 284, 320, 401, 414, 451, 458, 490, 552, 571, 644, 696, 782, 812, 840, 910, 916, 932, 961, 969, 976, 1034, 1082, 1089, 1132, 1140, 1159, 1167, 1180, 1202, 1244, 1252, 1300, 1341, 1348, 1376, 1387, 1395, 1413, 1439, 1453, 1485, 1491, 1497, 1499, 1502, 1507, 1516, 1519, 1534, 1542, 1608, 1648, 2979, 2985, 3033, 3033, 3036, 3090, 3093, 3108, 3111, 3120, 3124, 3135, 3143, 3182, 3194, 3218
Zero-point energy: 6.700 eV
Entropy at 298.15 K (vibrations below 60 cm^-1 counted as 60): 462.5 J/(mol K)
Rotational constants (GHz): 2.440, 0.467, 0.431